**Heats of reaction (calculated, isolated molecules, 298.15 K, machine-learned potential, ±0.02 eV)**

reaction: heat of reaction (eV), Gibbs energy of reaction (eV)
CC(C)(C)CBr + ClCl (chlorine) -> CC(C)(C)C(Cl)Br + Cl (hydrogen chloride): -1.130, -1.099
CC(C)(C)CBr + C (methane) -> CBr (bromomethane) + CC(C)(C)C (neopentane): 0.188, 0.193
CC(C)CBr + ClCl (chlorine) -> CC(CCl)CBr + Cl (hydrogen chloride): -1.249, -1.219
CC(C)CBr + Cl (hydrogen chloride) -> CC(C)CCl + Br (hydrogen bromide): 0.092, 0.091
CN(C)CBr + Cl (hydrogen chloride) -> CN(C)CCl + Br (hydrogen bromide): 0.140, 0.142
CN(C)CBr + ClCl (chlorine) -> CN(CCl)CBr + Cl (hydrogen chloride): -1.253, -1.235
C[Si](C)(C)CBr + Cl (hydrogen chloride) -> C[Si](C)(C)CCl + Br (hydrogen bromide): 0.143, 0.139
C[Si](C)(C)CBr + N (ammonia) -> C[Si](C)(C)CN + Br (hydrogen bromide): 0.400, 0.421
ClCCBr -> C=CBr + Cl (hydrogen chloride): 0.711, 0.266
ClCCBr + N (ammonia) -> NCCCl + Br (hydrogen bromide): 0.174, 0.208
FC(F)(F)CBr + C (methane) -> CCBr (bromoethane) + FC(F)F (fluoroform): 0.168, 0.097
FC(F)(F)CBr + N (ammonia) -> NCC(F)(F)F + Br (hydrogen bromide): -0.022, 0.004
FC(F)(F)OCBr + N (ammonia) -> NCOC(F)(F)F + Br (hydrogen bromide): -0.224, -0.210
FC(F)(F)OCBr + ClCl (chlorine) -> FC(F)(F)OC(Cl)Br + Cl (hydrogen chloride): -1.028, -1.004
FC(F)CBr + Cl (hydrogen chloride) -> FC(F)CCl + Br (hydrogen bromide): 0.095, 0.094
FC(F)CBr -> C=C(F)F + Br (hydrogen bromide): 0.801, 0.368
[SiH3]CBr + ClCl (chlorine) -> [SiH3]C(Cl)Br + Cl (hydrogen chloride): -1.060, -1.041
[SiH3]CBr + Cl (hydrogen chloride) -> [SiH3]CCl + Br (hydrogen bromide): 0.141, 0.139
BrCC#CCC1CC1 + [H][H] (hydrogen) -> CCCCC#CCBr: -1.584, -1.253
BrCC#CCC1CC1 + [H][H] (hydrogen) -> CC(C)CC#CCBr: -1.666, -1.324
C#CCC#CCBr + C (methane) -> C#CCC#C (propargylacetylene) + CCBr (bromoethane): 0.130, 0.090
C#CCC#CCBr + C (methane) -> C#CCC#CC + CBr (bromomethane): 0.012, -0.062
C#CCC#CCC(=O)O + CN (methylamine) -> C#CCC#CCC(=O)NC + O (water): -0.448, -0.413
C#CCC#CCC(=O)O + ClCl (chlorine) -> C#CC(Cl)C#CCC(=O)O + Cl (hydrogen chloride): -1.000, -0.977